## Enthalpies of isomers, calculated (gas phase, 298.15 K)

### C11H15FSi (±2 kJ/mol)

isomer: relative enthalpy (kJ/mol)
C=Cc1ccc([Si](C)(C)C)c(F)c1: 0
C[Si](C)(C)/C=C/c1cccc(F)c1: 4
Fc1ccc(C[SiH2]C2CCC2)cc1: 140

### C10H10ClF3O4S (±1.2 kJ/mol)

C#C[C@]1(C(=O)OC)O[C@@H](Cl)[C@H](SC)[C@H]1OC(F)(F)F: 9
C#C[C@]1(C(=O)OC)O[C@H](Cl)[C@@H](SC)[C@H]1OC(F)(F)F: 10
C#C[C@]1(C(=O)OC)O[C@H](Cl)[C@H](SC)[C@@H]1OC(F)(F)F: 11
C#C[C@]1(C(=O)OC)O[C@H](Cl)[C@H](SC)[C@H]1OC(F)(F)F: 0

### C10H18O2 (±0.9 kJ/mol)

CC(C)/C=C/C(=O)OCC(C)C: 0
CC(C)/C=C\C(=O)OCC(C)C: 8

### C6H11NO2 (±1.7 kJ/mol)

CC(C)(C=O)CC(N)=O: 0
C=C(N)CO/C=C\OC: 259
C=C(CN)CO/C=C\O: 220
C=C[C@H](N)OC/C=C\O: 201
C=C[C@H](CCO)OC=N: 158
CC(C)(CC=O)C(N)=O: 7
C=C[C@H](O)OC/C=C\N: 196
C=C(CO/C=C\N)OC: 247